**Reaction enthalpies from bond strengths, computed (isolated molecules, 298.15 K, bond dissociation enthalpies in kcal/mol, machine-learned potential, ±0.6 kcal/mol)**

C[Si](C)(C)CC(=O)C(O)S(C)(=O)=O + F → C[Si](C)(C)CC(=O)F + CS(=O)(=O)CO
Broken: C-C in C[Si](C)(C)CC(=O)C(O)S(C)(=O)=O 79.2, F-H in F 136.3
Formed: C-F in C[Si](C)(C)CC(=O)F 121.5, C-H in CS(=O)(=O)CO 93.9
ΔH = 215.5 - 215.4 = 0.1 kcal/mol